Relaxed molecules: calculated positions (Å); atoms in the order of the SMILES, hydrogens last

25
C11H13N
C -1.946 -0.752 2.665
C -1.345 0.442 2.654
C -0.587 1.028 1.541
C 0.106 2.221 1.749
C 0.824 2.813 0.714
C 0.862 2.215 -0.536
C 0.190 1.007 -0.768
C 0.258 0.397 -2.104
C 0.319 -0.909 -2.398
C 0.396 -2.058 -1.440
N 1.275 -3.087 -2.002
C -0.543 0.440 0.272
H -2.478 -1.091 3.541
H -1.922 -1.420 1.816
H -1.397 1.054 3.547
H 0.075 2.690 2.723
H 1.349 3.741 0.885
H 1.416 2.676 -1.343
H 0.281 1.097 -2.933
H 0.361 -1.198 -3.442
H -0.594 -2.508 -1.326
H 0.707 -1.704 -0.453
H 2.225 -2.740 -2.041
H 1.289 -3.899 -1.399
H -1.120 -0.452 0.078

Bonds of each atom but hydrogen, with their lengths:
C1: C2 1.337, H13 1.080, H14 1.081
C2: C1 1.337, C3 1.469, H15 1.084
C3: C2 1.469, C4 1.395, C12 1.399
C4: C3 1.395, C5 1.392, H16 1.081
C5: C4 1.392, C6 1.386, H17 1.080
C6: C5 1.386, C7 1.402, H18 1.082
C7: C6 1.402, C8 1.470, C12 1.393
C8: C7 1.470, C9 1.340, H19 1.085
C9: C8 1.340, C10 1.498, H20 1.084
C10: C9 1.498, N11 1.465, H21 1.093, H22 1.094
N11: C10 1.465, H23 1.012, H24 1.012
C12: C3 1.399, C7 1.393, H25 1.080

Double bonds: C1=C2, C8=C9
Aromatic bonds: C3:C4, C3:C12, C4:C5, C5:C6, C6:C7, C7:C12

C8=C9 Z: C7 and C10 on the same side

SMILES: C=Cc1cccc(/C=C\CN)c1


23
C10H10FNS
C 4.588 -1.667 -2.495
S 3.473 -0.348 -3.007
C 2.272 -0.467 -1.761
C 1.287 0.431 -1.582
C 0.297 0.256 -0.544
N -0.622 1.126 -0.348
C -1.570 0.869 0.662
C -2.150 -0.387 0.855
C -3.097 -0.581 1.856
C -3.445 0.490 2.656
F -4.356 0.308 3.628
C -2.901 1.751 2.478
C -1.972 1.937 1.464
H 4.069 -2.622 -2.475
H 5.025 -1.449 -1.525
H 5.378 -1.710 -3.240
H 2.337 -1.338 -1.119
H 1.204 1.315 -2.202
H 0.384 -0.641 0.079
H -1.886 -1.207 0.203
H -3.566 -1.540 2.012
H -3.212 2.564 3.118
H -1.538 2.911 1.287

Bonds of each atom but hydrogen, with their lengths:
C1: S2 1.801, H14 1.087, H15 1.086, H16 1.087
S2: C1 1.801, C3 1.735
C3: S2 1.735, C4 1.345, H17 1.084
C4: C3 1.345, C5 1.445, H18 1.083
C5: C4 1.445, N6 1.281, H19 1.096
N6: C5 1.281, C7 1.409
C7: N6 1.409, C8 1.397, C13 1.395
C8: C7 1.397, C9 1.392, H20 1.080
C9: C8 1.392, C10 1.381, H21 1.079
C10: C9 1.381, F11 1.345, C12 1.385
F11: C10 1.345
C12: C10 1.385, C13 1.388, H22 1.080
C13: C7 1.395, C12 1.388, H23 1.081

Double bonds: C3=C4, C5=N6
Aromatic bonds: C7:C8, C7:C13, C8:C9, C9:C10, C10:C12, C12:C13

C3=C4 E: S2 and C5 on opposite sides
C5=N6 E: C4 and C7 on opposite sides

SMILES: CS/C=C/C=N/c1ccc(F)cc1